**Computed tautomers (gas phase, 298.15 K, ±2 kJ/mol)**

tautomer A: tautomer B; ΔH (A to B) (kJ/mol); ΔG (A to B) (kJ/mol)
CCC(O)=Nc1cccc(CO)c1: CCC(=O)Nc1cccc(CO)c1; -45; -47
CC=C(O)Nc1cccc(CO)c1: CCC(=O)Nc1cccc(CO)c1; -99; -101